## Calculated acidities (gas phase, 298.15 K, from a machine-learned potential, ±0.6 kcal/mol)

### CC(C)(C)COC(=O)C(O)C(N)=O

ion formed,atom,deprotonation enthalpy (kcal/mol)
CC(C)(C)COC(=O)[C-](O)C(N)=O,C,345.0
CC(C)(C)COC(=O)C(O)C([NH-])=O,N,345.5
CC(C)(C)COC(=O)C([O-])C(N)=O,O,354.5

### [N-]=[N+]=NC(=O)C1CC(C(=O)O)CO1

ion formed,atom,deprotonation enthalpy (kcal/mol)
[N-]=[N+]=NC(=O)C1CC(C(=O)[O-])CO1,O,334.4
[N-]=[N+]=NC(=O)C1C[C-](C(=O)O)CO1,C,356.3
[N-]=[N+]=NC(=O)[C-]1CC(C(=O)O)CO1,C,356.6

### O=C(CCc1ccccc1)CO[N+](=O)[O-]

ion formed,atom,deprotonation enthalpy (kcal/mol)
O=C([CH-]Cc1ccccc1)CO[N+](=O)[O-],C,347.8

### O=C(CCl)c1cccc(-c2ccccc2)c1

ion formed,atom,deprotonation enthalpy (kcal/mol)
O=C([CH-]Cl)c1cccc(-c2ccccc2)c1,C,349.7